## Conformers (calculated, isolated molecules, atoms numbered as in the SMILES, hydrogens last, ±0.4 kJ/mol)

### CO[C@@H]1CC[C@@]23CCCCC[C@]2([N+](=O)[O-])NC[C@@H]3C1

| conformer | shape | relative energy (kJ/mol) |
| --- | --- | --- |
| 1 | C1-O2-C3-C4 -74°; C11-C12-N13-O14 -119°; O2 on C3 equatorial; C7 on C6 axial; C12 on C6 equatorial; C17 on C18 equatorial | 0.00 |
| 2 | C1-O2-C3-C4 -166°; C11-C12-N13-O14 50°; O2 on C3 equatorial; C7 on C6 axial; C12 on C6 equatorial; C17 on C18 equatorial | 2.21 |
| 3 | C1-O2-C3-C4 -73°; C11-C12-N13-O14 37°; O2 on C3 equatorial; C7 on C6 axial; C12 on C6 equatorial; C17 on C18 equatorial | 6.67 |
| 4 | C1-O2-C3-C4 55°; C11-C12-N13-O14 59°; O2 on C3 equatorial; C7 on C6 axial; C12 on C6 equatorial; C17 on C18 equatorial | 9.27 |
| 5 | C1-O2-C3-C4 -72°; C11-C12-N13-O14 42°; O2 on C3 equatorial; C7 on C6 axial; C12 on C6 equatorial; C17 on C18 equatorial | 11.18 |

### CO[C@@H]1CC[C@@]23CCCCC[C@]2([N+](=O)[O-])NC[C@H]3C1

| conformer | shape | relative energy (kJ/mol) |
| --- | --- | --- |
| 1 | C1-O2-C3-C4 -73°; C11-C12-N13-O14 -123°; O2 on C3 equatorial; C7 on C6 axial; C12 on C6 equatorial; C17 on C18 axial | 0.00 |
| 2 | C1-O2-C3-C4 -164°; C11-C12-N13-O14 59°; O2 on C3 equatorial; C7 on C6 axial; C12 on C6 equatorial; C17 on C18 axial | 1.25 |
| 3 | C1-O2-C3-C4 -170°; C11-C12-N13-O14 -132°; O2 on C3 axial; C7 on C6 equatorial; C12 on C6 axial; C17 on C18 equatorial | 5.94 |
| 4 | C1-O2-C3-C4 -72°; C11-C12-N13-O14 95°; O2 on C3 equatorial; C7 on C6 axial; C12 on C6 equatorial; C17 on C18 axial | 7.47 |
| 5 | C1-O2-C3-C4 69°; C11-C12-N13-O14 58°; O2 on C3 equatorial; C7 on C6 axial; C12 on C6 equatorial; C17 on C18 axial | 10.79 |